**Bond strengths (computed, gas phase, 298.15 K, ±2 kJ/mol)**

C=Cc1cncc(C(=O)Cc2ccccc2)c1

bond: radicals formed | bond dissociation enthalpy (kJ/mol)
C-C: [CH]=C (vinyl radical) + O=C(Cc1ccccc1)c1c[c]cnc1 | 487.7
C-H: C=Cc1cncc(C(=O)Cc2cc[c]cc2)c1 + [H] (hydrogen atom) | 472.9
C-H: C=Cc1cncc(C(=O)Cc2c[c]ccc2)c1 + [H] (hydrogen atom) | 471.7
C-H: C=Cc1cncc(C(=O)Cc2[c]cccc2)c1 + [H] (hydrogen atom) | 470.9
C-H: [CH]=Cc1cncc(C(=O)Cc2ccccc2)c1 + [H] (hydrogen atom) | 465.9
C-H: C=Cc1[c]c(C(=O)Cc2ccccc2)cnc1 + [H] (hydrogen atom) | 462.5
C-H: C=Cc1[c]ncc(C(=O)Cc2ccccc2)c1 + [H] (hydrogen atom) | 445.6
C-H: C=Cc1cn[c]c(C(=O)Cc2ccccc2)c1 + [H] (hydrogen atom) | 443.9
C-H: C=[C]c1cncc(C(=O)Cc2ccccc2)c1 + [H] (hydrogen atom) | 435.7
C-C: C=Cc1c[c]cnc1 + O=[C]Cc1ccccc1 | 411.8
C-C: [CH2]C(=O)c1cncc(C=C)c1 + [c]1ccccc1 (phenyl radical) | 405.4
C-H: C=Cc1cncc(C(=O)[CH]c2ccccc2)c1 + [H] (hydrogen atom) | 350.6
C-C: C=Cc1cncc([C]=O)c1 + [CH2]c1ccccc1 (benzyl radical) | 303.8

CN(C)C1CC(F)CCC1=O

C-F: CN(C)C1C[CH]CCC1=O + [F] (fluorine atom) | 480.7
C-H: CN(C)C1CC(F)[CH]CC1=O + [H] (hydrogen atom) | 417.9
C-H: CN(C)C1[CH]C(F)CCC1=O + [H] (hydrogen atom) | 415.8
C-H: CN(C)C1C[C](F)CCC1=O + [H] (hydrogen atom) | 415.2
C-H: [CH2]N(C)C1CC(F)CCC1=O + [H] (hydrogen atom) | 391.6
C-H: CN(C)C1CC(F)C[CH]C1=O + [H] (hydrogen atom) | 387.9
C-H: CN(C)[C]1CC(F)CCC1=O + [H] (hydrogen atom) | 329.3
C-N: [CH3] (methyl radical) + C[N]C1CC(F)CCC1=O | 323.8
C-N: C[N]C + O=C1[CH]CC(F)CC1 | 292.6

OCc1cccc(NCC(F)(F)F)c1

C-F: OCc1cccc(NC[C](F)F)c1 + [F] (fluorine atom) | 531.0
C-H: OCc1[c]ccc(NCC(F)(F)F)c1 + [H] (hydrogen atom) | 476.4
C-H: OCc1[c]c(NCC(F)(F)F)ccc1 + [H] (hydrogen atom) | 472.0
C-H: OCc1c[c]cc(NCC(F)(F)F)c1 + [H] (hydrogen atom) | 471.0
C-H: OCc1cc[c]c(NCC(F)(F)F)c1 + [H] (hydrogen atom) | 470.7
O-H: [O]Cc1cccc(NCC(F)(F)F)c1 + [H] (hydrogen atom) | 439.2
C-N: OCc1c[c]ccc1 + [NH]CC(F)(F)F | 422.8
C-C: [CH2]O + FC(F)(F)CNc1c[c]ccc1 | 416.6
C-H: OCc1cccc(N[CH]C(F)(F)F)c1 + [H] (hydrogen atom) | 377.5
C-C: [CH2]Nc1cccc(CO)c1 + F[C](F)F | 376.8
N-H: OCc1cccc([N]CC(F)(F)F)c1 + [H] (hydrogen atom) | 368.6
C-H: O[CH]c1cccc(NCC(F)(F)F)c1 + [H] (hydrogen atom) | 351.0
C-O: [OH] (hydroxyl radical) + [CH2]c1cccc(NCC(F)(F)F)c1 | 342.5
C-N: [NH]c1cccc(CO)c1 + [CH2]C(F)(F)F | 309.8

Fc1ccc2nc(-c3ccccc3)[nH]c2c1

C-F: [F] (fluorine atom) + [c]1ccc2nc(-c3ccccc3)[nH]c2c1 | 528.5
C-C: Fc1ccc2n[c][nH]c2c1 + [c]1ccccc1 (phenyl radical) | 521.1
C-H: Fc1[c]c2[nH]c(-c3ccccc3)nc2cc1 + [H] (hydrogen atom) | 485.4
C-H: Fc1[c]cc2nc(-c3ccccc3)[nH]c2c1 + [H] (hydrogen atom) | 483.1
C-H: Fc1c[c]c2nc(-c3ccccc3)[nH]c2c1 + [H] (hydrogen atom) | 480.7
C-H: Fc1ccc2nc(-c3[c]cccc3)[nH]c2c1 + [H] (hydrogen atom) | 480.6
C-H: Fc1ccc2nc(-c3cc[c]cc3)[nH]c2c1 + [H] (hydrogen atom) | 473.1
C-H: Fc1ccc2nc(-c3c[c]ccc3)[nH]c2c1 + [H] (hydrogen atom) | 472.1
N-H: Fc1ccc2c(c1)[N]C(c1ccccc1)=N2 + [H] (hydrogen atom) | 394.3

CN(C)C1CCC(CN)C1

N-H: CN(C)C1CCC(C[NH])C1 + [H] (hydrogen atom) | 416.7
C-H: CN(C)C1[CH]C(CN)CC1 + [H] (hydrogen atom) | 409.8
C-H: CN(C)C1[CH]CC(CN)C1 + [H] (hydrogen atom) | 408.8
C-H: CN(C)C1C[CH]C(CN)C1 + [H] (hydrogen atom) | 403.9
C-H: CN(C)C1CC[C](CN)C1 + [H] (hydrogen atom) | 398.9
C-H: [CH2]N(C)C1CCC(CN)C1 + [H] (hydrogen atom) | 388.1
C-H: CN(C)C1CCC([CH]N)C1 + [H] (hydrogen atom) | 385.8
C-H: CN(C)[C]1CCC(CN)C1 + [H] (hydrogen atom) | 376.8
C-N: [CH2]C1CCC(N(C)C)C1 + [NH2] (amino radical) | 357.9
C-C: CN(C)C1C[CH]CC1 + [CH2]N | 329.9
C-N: [CH3] (methyl radical) + C[N]C1CCC(CN)C1 | 327.9
C-N: C[N]C + NCC1C[CH]CC1 | 321.2

C=COC(C=CCl)C1CO1

C-H: [CH]=COC(C=CCl)C1CO1 + [H] (hydrogen atom) | 476.7
C-H: C=COC([C]=CCl)C1CO1 + [H] (hydrogen atom) | 463.7
C-H: C=COC(C=[C]Cl)C1CO1 + [H] (hydrogen atom) | 460.9
C-H: C=[C]OC(C=CCl)C1CO1 + [H] (hydrogen atom) | 459.9
C-H: C=COC(C=CCl)C1[CH]O1 + [H] (hydrogen atom) | 437.4
C-H: C=COC(C=CCl)[C]1CO1 + [H] (hydrogen atom) | 437.2
C-O: [CH]=C (vinyl radical) + [O]C(C=CCl)C1CO1 | 426.8
C-C: C=CO[CH]C1CO1 + [CH]=CCl | 408.1
C-Cl: [CH]=CC(OC=C)C1CO1 + [Cl] (chlorine atom) | 402.4
C-H: C=CO[C](C=CCl)C1CO1 + [H] (hydrogen atom) | 345.3
C-C: C=CO[CH]C=CCl + [CH]1CO1 | 327.9
C-O: C=C[O] + ClC=C[CH]C1CO1 | 208.5

CC(C)CCCl

C-H: [CH2]C(C)CCCl + [H] (hydrogen atom) | 425.6
C-H: CC(C)[CH]CCl + [H] (hydrogen atom) | 411.5
C-H: CC(C)C[CH]Cl + [H] (hydrogen atom) | 406.1
C-H: C[C](C)CCCl + [H] (hydrogen atom) | 405.3
C-C: [CH2]C(C)C + [CH2]Cl | 371.2
C-C: [CH3] (methyl radical) + C[CH]CCCl | 370.5
C-C: C[CH]C (isopropyl radical) + [CH2]CCl | 366.2
C-Cl: [CH2]CC(C)C + [Cl] (chlorine atom) | 356.5

C=CCC(O)=CC(=O)OC

C-O: C=CC[C]=CC(=O)OC + [OH] (hydroxyl radical) | 500.1
C-H: C=CCC(O)=[C]C(=O)OC + [H] (hydrogen atom) | 492.9
C-C: [CH]=C(O)CC=C + CO[C]=O | 492.2
C-H: [CH]=CCC(O)=CC(=O)OC + [H] (hydrogen atom) | 466.2
C-H: C=[C]CC(O)=CC(=O)OC + [H] (hydrogen atom) | 454.3
C-O: C=CCC(O)=C[C]=O + C[O] (methoxy radical) | 430.5
C-H: [CH2]OC(=O)C=C(O)CC=C + [H] (hydrogen atom) | 415.9
O-H: C=CCC([O])=CC(=O)OC + [H] (hydrogen atom) | 399.1
C-O: C=CCC(O)=CC([O])=O + [CH3] (methyl radical) | 379.7
C-C: [CH2]C=C (allyl radical) + COC(=O)C=[C]O | 374.2
C-C: [CH]=C (vinyl radical) + [CH2]C(O)=CC(=O)OC | 373.6
C-H: C=C[CH]C(O)=CC(=O)OC + [H] (hydrogen atom) | 325.3